**Effects of one substituent (computed, isolated molecules, 298.15 K, ±0.5 kcal/mol)**

**Bond dissociation enthalpy**

| substituent | molecule | product | bond dissociation enthalpy (kcal/mol) |
| --- | --- | --- | --- |
| dimethylamino | C=CCC#CN(C)C | C=C[CH]C#CN(C)C + [H] | 76.6 |
| acetamido | C=CCC#CNC(C)=O | C=C[CH]C#CNC(C)=O + [H] | 77.6 |
| methoxymethyl | C=CCC#CCOC | C=C[CH]C#CCOC + [H] | 78.6 |
| hydroxymethyl | C=CCC#CCO | C=C[CH]C#CCO + [H] | 78.7 |
| fluoromethyl | C=CCC#CCF | C=C[CH]C#CCF + [H] | 78.7 |
| acetoxy | C=CCC#COC(C)=O | C=C[CH]C#COC(C)=O + [H] | 78.7 |
| 2-hydroxyethyl | C=CCC#CCCO | C=C[CH]C#CCCO + [H] | 78.7 |
| carboxymethyl | C=CCC#CCC(=O)O | C=C[CH]C#CCC(=O)O + [H] | 78.9 |
| H | C#CCC=C | C#C[CH]C=C + [H] | 79.0 |
| cyanomethyl | C=CCC#CCC#N | C=C[CH]C#CCC#N + [H] | 79.1 |

| substituent | molecule | product | bond dissociation enthalpy (kcal/mol) |
| --- | --- | --- | --- |
| trimethylsilyl | CC(N)(C#N)[Si](C)(C)C | [CH2]C(N)(C#N)[Si](C)(C)C + [H] | 100.2 |
| silyl | CC(N)([SiH3])C#N | [CH2]C(N)([SiH3])C#N + [H] | 100.6 |
| aminomethyl | CC(N)(C#N)CN | [CH2]C(N)(C#N)CN + [H] | 103.4 |
| chloromethyl | CC(N)(C#N)CCl | [CH2]C(N)(C#N)CCl + [H] | 103.5 |
| 4-methylphenyl | Cc1ccc(C(C)(N)C#N)cc1 | [CH2]C(N)(C#N)c1ccc(C)cc1 + [H] | 103.5 |
| 2-thienyl | CC(N)(C#N)c1cccs1 | [CH2]C(N)(C#N)c1cccs1 + [H] | 103.6 |
| ethyl | CCC(C)(N)C#N | [CH2]C(N)(C#N)CC + [H] | 103.6 |
| 4-nitrophenyl | CC(N)(C#N)c1ccc([N+](=O)[O-])cc1 | [CH2]C(N)(C#N)c1ccc([N+](=O)[O-])cc1 + [H] | 103.6 |
| hydroxy | CC(N)(O)C#N | [CH2]C(N)(O)C#N + [H] | 104.1 |
| nitro | CC(N)(C#N)[N+](=O)[O-] | [CH2]C(N)(C#N)[N+](=O)[O-] + [H] | 104.3 |
| methoxy | COC(C)(N)C#N | [CH2]C(N)(C#N)OC + [H] | 104.9 |
| cyano | CC(N)(C#N)C#N | [CH2]C(N)(C#N)C#N + [H] | 104.9 |

**Proton affinity**

| substituent | molecule | product | proton affinity (kcal/mol) |
| --- | --- | --- | --- |
| cyano | N#CN1CCC(Cl)CC1=O | N#CN1CCC(Cl)CC1=[OH+] | 196.8 |
| chloro | O=C1CC(Cl)CCN1Cl | [OH+]=C1CC(Cl)CCN1Cl | 209.8 |
| methylsulfonyl | CS(=O)(=O)N1CCC(Cl)CC1=O | CS(=O)(=O)N1CCC(Cl)CC1=[OH+] | 209.8 |
| bromo | O=C1CC(Cl)CCN1Br | [OH+]=C1CC(Cl)CCN1Br | 211.2 |
| carbamoyl | NC(=O)N1CCC(Cl)CC1=O | NC(=O)N1CCC(Cl)CC1=[OH+] | 212.8 |
| hydroxymethyl | O=C1CC(Cl)CCN1CO | OCN1CCC(Cl)CC1=[OH+] | 212.9 |
| H | O=C1CC(Cl)CCN1 | [OH+]=C1CC(Cl)CCN1 | 214.0 |
| methoxy | CON1CCC(Cl)CC1=O | CON1CCC(Cl)CC1=[OH+] | 214.3 |
| methylthio | CSN1CCC(Cl)CC1=O | CSN1CCC(Cl)CC1=[OH+] | 218.1 |
| amino | NN1CCC(Cl)CC1=O | NN1CCC(Cl)CC1=[OH+] | 219.1 |
| phenyl | O=C1CC(Cl)CCN1c1ccccc1 | [OH+]=C1CC(Cl)CCN1c1ccccc1 | 220.4 |
| benzyl | O=C1CC(Cl)CCN1Cc1ccccc1 | [OH+]=C1CC(Cl)CCN1Cc1ccccc1 | 220.8 |